## Bond lengths and angles (computed, isolated molecules, atoms numbered as in the SMILES, hydrogens last)

### COCC(=S)OCC(C)=O

bond: length (Å)
- C1-O2: 1.416
- O2-C3: 1.390
- C3-C4: 1.516
- C4=S5: 1.622
- C4-O6: 1.337
- O6-C7: 1.415
- C7-C8: 1.523
- C8-C9: 1.502
- C8=O10: 1.206

angle: value (degrees)
- C1-O2-C3: 112.5
- O2-C3-C4: 114.9
- C3-C4-S5: 126.2
- C3-C4-O6: 107.8
- S5-C4-O6: 126.0
- C4-O6-C7: 117.2
- O6-C7-C8: 111.9
- C7-C8-C9: 114.8
- C7-C8-O10: 121.4
- C9-C8-O10: 123.8

### CNc1[nH]cnc1[C@H](C)C1CCCCC1

bond: length (Å)
- C1-N2: 1.464
- N2-C3: 1.406
- C3:N4: 1.379
- N4:C5: 1.356
- C5:N6: 1.312
- N6:C7: 1.381
- C7-C8: 1.496
- C8-C9: 1.529
- C8-C10: 1.539
- C10-C11: 1.529
- C11-C12: 1.525
- C12-C13: 1.523
- C13-C14: 1.523
- C14-C15: 1.526
- C7:C3: 1.370
- C15-C10: 1.529

angle: value (degrees)
- C1-N2-C3: 114.1
- N2-C3-N4: 120.4
- N2-C3-C7: 134.1
- N4-C3-C7: 105.5
- C3-N4-C5: 107.2
- N4-C5-N6: 111.8
- C5-N6-C7: 105.6
- N6-C7-C8: 121.6
- N6-C7-C3: 109.9
- C8-C7-C3: 128.5
- C7-C8-C9: 109.6
- C7-C8-C10: 110.7
- C9-C8-C10: 112.8
- C8-C10-C11: 111.0

### C[P@H]N(C)C

bond: length (Å)
- C1-P2: 1.847
- P2-N3: 1.699
- N3-C4: 1.450
- N3-C5: 1.453

angle: value (degrees)
- C1-P2-N3: 106.0
- P2-N3-C4: 120.3
- P2-N3-C5: 116.2
- C4-N3-C5: 112.7